Conformers, calculated (isolated molecules, atoms numbered as in the SMILES, hydrogens last, ±0.4 kJ/mol)

O=C(O)N(C(=O)c1cc(N(O)B(O)O)[nH]n1)[C@@]1(Cl)CN[C@@H]1/C=N\O:

conformer: shape | relative energy (kJ/mol)
1: O1-C2-O3-H25 -10°; O1-C2-N4-C5 149°; C2-N4-C5-O6 159°; N4-C5-C7-C8 163°; C8-C9-N10-O11 4°; hydrogen bond N15-H···O13 2.13 Å | 0.00
2: O1-C2-O3-H25 -4°; O1-C2-N4-C5 3°; C2-N4-C5-O6 137°; N4-C5-C7-C8 -25°; C8-C9-N10-O11 0°; hydrogen bond N15-H···O13 2.15 Å | 7.79
3: O1-C2-O3-H25 -3°; O1-C2-N4-C5 -4°; C2-N4-C5-O6 138°; N4-C5-C7-C8 158°; C8-C9-N10-O11 153°; hydrogen bond O13-H···O11 2.27 Å | 12.68
4: O1-C2-O3-H25 -4°; O1-C2-N4-C5 0°; C2-N4-C5-O6 138°; N4-C5-C7-C8 -29°; C8-C9-N10-O11 3°; hydrogen bond N15-H···O13 2.14 Å; hydrogen bond N20-H···O24 2.00 Å | 13.18
5: O1-C2-O3-H25 -10°; O1-C2-N4-C5 151°; C2-N4-C5-O6 158°; N4-C5-C7-C8 162°; C8-C9-N10-O11 -6°; hydrogen bond N15-H···O13 2.11 Å; hydrogen bond O24-H···N20 1.95 Å | 28.33

O=C(O)N(C(=O)c1cc(N(O)B(O)O)[nH]n1)[C@@]1(Cl)CN[C@H]1/C=N/O:

1: O1-C2-O3-H25 -2°; O1-C2-N4-C5 0°; C2-N4-C5-O6 128°; N4-C5-C7-C8 165°; C8-C9-N10-O11 2°; hydrogen bond N15-H···O13 2.14 Å | 0.00
2: O1-C2-O3-H25 -9°; O1-C2-N4-C5 151°; C2-N4-C5-O6 159°; N4-C5-C7-C8 162°; C8-C9-N10-O11 -4°; hydrogen bond N15-H···O13 2.14 Å | 8.34
3: O1-C2-O3-H25 -12°; O1-C2-N4-C5 -33°; C2-N4-C5-O6 165°; N4-C5-C7-C8 -42°; C8-C9-N10-O11 1°; hydrogen bond N15-H···O14 2.16 Å | 15.87
4: O1-C2-O3-H25 -11°; O1-C2-N4-C5 149°; C2-N4-C5-O6 158°; N4-C5-C7-C8 163°; C8-C9-N10-O11 178°; hydrogen bond O11-H···O14 2.05 Å | 24.98
5: O1-C2-O3-H25 -3°; O1-C2-N4-C5 -177°; C2-N4-C5-O6 127°; N4-C5-C7-C8 164°; C8-C9-N10-O11 4°; hydrogen bond N15-H···O14 2.10 Å | 37.28

O=C(O)N(C(=O)c1cc(N(O)B(O)O)[nH]n1)[C@@]1(Cl)CN[C@H]1/C=N\O:

1: O1-C2-O3-H25 7°; O1-C2-N4-C5 -145°; C2-N4-C5-O6 -166°; N4-C5-C7-C8 44°; C8-C9-N10-O11 4°; hydrogen bond N15-H···O14 2.14 Å | 0.00
2: O1-C2-O3-H25 1°; O1-C2-N4-C5 3°; C2-N4-C5-O6 -135°; N4-C5-C7-C8 -158°; C8-C9-N10-O11 -4°; hydrogen bond N15-H···O14 2.11 Å | 3.92
3: O1-C2-O3-H25 -3°; O1-C2-N4-C5 -34°; C2-N4-C5-O6 160°; N4-C5-C7-C8 153°; C8-C9-N10-O11 -4°; hydrogen bond O13-H···O11 2.28 Å; hydrogen bond N15-H···O14 2.14 Å | 4.59
4: O1-C2-O3-H25 1°; O1-C2-N4-C5 176°; C2-N4-C5-O6 -127°; N4-C5-C7-C8 17°; C8-C9-N10-O11 -163°; hydrogen bond O24-H···O13 2.13 Å | 8.02
5: O1-C2-O3-H25 4°; O1-C2-N4-C5 -3°; C2-N4-C5-O6 -135°; N4-C5-C7-C8 25°; C8-C9-N10-O11 2°; hydrogen bond N15-H···O14 2.12 Å | 40.15